# Computed conformers (gas phase, atoms numbered as in the SMILES, hydrogens last, ±0.4 kJ/mol)

## c1ccc(CN[C@@H]2CSCC[C@H]3CCCCCC[C@@H]32)nc1

| conformer | shape | ΔE (kJ/mol) |
| --- | --- | --- |
| 1 | C3-C4-C5-N6 18°; C4-C5-N6-C7 -167°; C5-N6-C7-C8 -62° | 0.00 |
| 2 | C3-C4-C5-N6 59°; C4-C5-N6-C7 52°; C5-N6-C7-C8 -142° | 9.68 |
| 3 | C3-C4-C5-N6 20°; C4-C5-N6-C7 173°; C5-N6-C7-C8 -155° | 10.23 |
| 4 | C3-C4-C5-N6 52°; C4-C5-N6-C7 60°; C5-N6-C7-C8 -179° | 12.22 |
| 5 | C3-C4-C5-N6 42°; C4-C5-N6-C7 -173°; C5-N6-C7-C8 -148° | 12.82 |

## c1ccc(CN[C@@H]2CSCC[C@H]3CCCCCC[C@H]32)nc1

| conformer | shape | ΔE (kJ/mol) |
| --- | --- | --- |
| 1 | C3-C4-C5-N6 56°; C4-C5-N6-C7 61°; C5-N6-C7-C8 178° | 0.00 |
| 2 | C3-C4-C5-N6 41°; C4-C5-N6-C7 62°; C5-N6-C7-C8 -179° | 1.80 |
| 3 | C3-C4-C5-N6 -26°; C4-C5-N6-C7 171°; C5-N6-C7-C8 -178° | 6.65 |
| 4 | C3-C4-C5-N6 119°; C4-C5-N6-C7 -60°; C5-N6-C7-C8 -81° | 12.61 |
| 5 | C3-C4-C5-N6 32°; C4-C5-N6-C7 94°; C5-N6-C7-C8 -70° | 13.51 |

## c1ccc(CN[C@@H]2Cc3ccnnc3CS2)cc1

| conformer | shape | ΔE (kJ/mol) |
| --- | --- | --- |
| 1 | C3-C4-C5-N6 55°; C4-C5-N6-C7 66°; C5-N6-C7-C8 -174° | 0.00 |
| 2 | C3-C4-C5-N6 57°; C4-C5-N6-C7 63°; C5-N6-C7-C8 -176° | 1.72 |
| 3 | C3-C4-C5-N6 113°; C4-C5-N6-C7 -175°; C5-N6-C7-C8 -174° | 2.62 |
| 4 | C3-C4-C5-N6 162°; C4-C5-N6-C7 -99°; C5-N6-C7-C8 67° | 5.45 |
| 5 | C3-C4-C5-N6 -120°; C4-C5-N6-C7 78°; C5-N6-C7-C8 -93° | 8.51 |

## c1ccc(CN[C@@H]2Cc3ncnnc3CN2)cc1

| conformer | shape | ΔE (kJ/mol) |
| --- | --- | --- |
| 1 | C3-C4-C5-N6 115°; C4-C5-N6-C7 -71°; C5-N6-C7-C8 -154° | 0.00 |
| 2 | C3-C4-C5-N6 58°; C4-C5-N6-C7 174°; C5-N6-C7-C8 -172° | 1.51 |
| 3 | C3-C4-C5-N6 111°; C4-C5-N6-C7 -54°; C5-N6-C7-C8 -65° | 3.25 |
| 4 | C3-C4-C5-N6 -52°; C4-C5-N6-C7 -66°; C5-N6-C7-C8 -65° | 4.23 |
| 5 | C3-C4-C5-N6 111°; C4-C5-N6-C7 -169°; C5-N6-C7-C8 -66° | 6.03 |